## Conformers, calculated (isolated molecules, atoms numbered as in the SMILES, hydrogens last, from a machine-learned potential, ±0.1 kcal/mol)

### OCc1ccccc1O[C@@H]1C[C@@H]2CCNCC[C@H]21

conformer	shape	energy above the lowest (kcal/mol)
1	H19-O1-C2-C3 -60°; O1-C2-C3-C4 -118°; C7-C8-O9-C10 -1°; C8-O9-C10-C11 -74°	0.00
2	H19-O1-C2-C3 60°; O1-C2-C3-C4 119°; C7-C8-O9-C10 2°; C8-O9-C10-C11 -179°	0.08
3	H19-O1-C2-C3 60°; O1-C2-C3-C4 118°; C7-C8-O9-C10 5°; C8-O9-C10-C11 179°	0.09
4	H19-O1-C2-C3 -60°; O1-C2-C3-C4 -119°; C7-C8-O9-C10 -3°; C8-O9-C10-C11 -177°	0.13
5	H19-O1-C2-C3 -61°; O1-C2-C3-C4 -117°; C7-C8-O9-C10 -5°; C8-O9-C10-C11 -171°	2.14

### OCc1ccccc1O[C@@H]1C[C@H]2CCNCC[C@H]21

conformer	shape	energy above the lowest (kcal/mol)
1	H19-O1-C2-C3 60°; O1-C2-C3-C4 118°; C7-C8-O9-C10 6°; C8-O9-C10-C11 -178°	0.00
2	H19-O1-C2-C3 -66°; O1-C2-C3-C4 -11°; C7-C8-O9-C10 1°; C8-O9-C10-C11 -75°	1.15
3	H19-O1-C2-C3 -180°; O1-C2-C3-C4 -2°; C7-C8-O9-C10 4°; C8-O9-C10-C11 -177°	1.76
4	H19-O1-C2-C3 59°; O1-C2-C3-C4 119°; C7-C8-O9-C10 5°; C8-O9-C10-C11 173°	2.34
5	H19-O1-C2-C3 -53°; O1-C2-C3-C4 -62°; C7-C8-O9-C10 70°; C8-O9-C10-C11 175°	3.59

### OCc1ccccc1Sc1cc[nH]n1

conformer	shape	energy above the lowest (kcal/mol)
1	H15-O1-C2-C3 63°; O1-C2-C3-C4 85°; C7-C8-S9-C10 -91°; C8-S9-C10-C11 119°; hydrogen bond O1-H···N14 1.95 Å	0.00
2	H15-O1-C2-C3 -62°; O1-C2-C3-C4 -80°; C7-C8-S9-C10 96°; C8-S9-C10-C11 -134°; hydrogen bond O1-H···N14 1.95 Å	0.07
3	H15-O1-C2-C3 61°; O1-C2-C3-C4 76°; C7-C8-S9-C10 -120°; C8-S9-C10-C11 42°	2.04
4	H15-O1-C2-C3 70°; O1-C2-C3-C4 113°; C7-C8-S9-C10 111°; C8-S9-C10-C11 -33°	2.05

### OCc1cccn1/C=C\c1ccccc1

conformer	shape	energy above the lowest (kcal/mol)
1	H16-O1-C2-C3 -52°; O1-C2-C3-C4 109°; C6-N7-C8-C9 41°; C8-C9-C10-C11 -147°	0.00
2	H16-O1-C2-C3 -52°; O1-C2-C3-C4 109°; C6-N7-C8-C9 110°; C8-C9-C10-C11 -25°	0.75
3	H16-O1-C2-C3 55°; O1-C2-C3-C4 61°; C6-N7-C8-C9 -117°; C8-C9-C10-C11 33°	1.00
4	H16-O1-C2-C3 -52°; O1-C2-C3-C4 113°; C6-N7-C8-C9 -36°; C8-C9-C10-C11 -39°	1.22
5	H16-O1-C2-C3 177°; O1-C2-C3-C4 112°; C6-N7-C8-C9 44°; C8-C9-C10-C11 -150°	1.70

### OCc1ccnc(B(O)O)c1C[C@@H]1CCCCCS1

conformer	shape	energy above the lowest (kcal/mol)
1	H20-O1-C2-C3 177°; O1-C2-C3-C4 109°; N6-C7-B8-O9 1°; C7-B8-O9-H25 0°; C7-B8-O10-H26 178°; hydrogen bond O9-H···N6 2.07 Å	0.00
2	H20-O1-C2-C3 -71°; O1-C2-C3-C4 -6°; N6-C7-B8-O9 -7°; C7-B8-O9-H25 2°; C7-B8-O10-H26 -179°; hydrogen bond O9-H···N6 2.09 Å	0.86
3	H20-O1-C2-C3 60°; O1-C2-C3-C4 85°; N6-C7-B8-O9 3°; C7-B8-O9-H25 -1°; C7-B8-O10-H26 178°; hydrogen bond O9-H···N6 2.07 Å	2.17
4	H20-O1-C2-C3 -177°; O1-C2-C3-C4 -73°; N6-C7-B8-O9 -178°; C7-B8-O9-H25 179°; C7-B8-O10-H26 0°; hydrogen bond O10-H···N6 2.05 Å	2.56
5	H20-O1-C2-C3 177°; O1-C2-C3-C4 -3°; N6-C7-B8-O9 -177°; C7-B8-O9-H25 178°; C7-B8-O10-H26 0°; hydrogen bond O10-H···N6 2.05 Å	3.72

### OCc1ccnc(CCc2ccccn2)n1

conformer	shape	energy above the lowest (kcal/mol)
1	H17-O1-C2-C3 5°; O1-C2-C3-C4 173°; N6-C7-C8-C9 -75°; C7-C8-C9-C10 -59°; C8-C9-C10-C11 99°; hydrogen bond O1-H···N16 1.99 Å	0.00
2	H17-O1-C2-C3 8°; O1-C2-C3-C4 171°; N6-C7-C8-C9 -90°; C7-C8-C9-C10 -63°; C8-C9-C10-C11 112°; hydrogen bond O1-H···N16 1.99 Å	0.02
3	H17-O1-C2-C3 -11°; O1-C2-C3-C4 -173°; N6-C7-C8-C9 126°; C7-C8-C9-C10 -60°; C8-C9-C10-C11 102°; hydrogen bond O1-H···N16 1.99 Å	0.25
4	H17-O1-C2-C3 -6°; O1-C2-C3-C4 -177°; N6-C7-C8-C9 117°; C7-C8-C9-C10 -61°; C8-C9-C10-C11 104°; hydrogen bond O1-H···N16 1.99 Å	0.29
5	H17-O1-C2-C3 33°; O1-C2-C3-C4 145°; N6-C7-C8-C9 -167°; C7-C8-C9-C10 64°; C8-C9-C10-C11 64°; hydrogen bond O1-H···N15 2.22 Å; hydrogen bond O1-H···N16 2.18 Å	0.34